Geometry (computed, isolated molecules, Å, at the energy minimum)

**O=CSc1nc(C/C=C/[C@@H]2CC[C@@H]3SCCCC[C@@H]23)co1, C16H21NO2S2**

Rotational constants (GHz): 0.665, 0.079, 0.078

42
O=CSc1nc(C/C=C/[C@@H]2CC[C@@H]3SCCCC[C@@H]23)co1
H -0.0485 -3.0176 0.5702
N -0.0706 -3.0280 3.8652
C -0.4793 -0.2168 1.3552
H 3.4901 3.0351 -2.5709
C -1.2573 0.0939 -3.0799
C -0.3767 1.3029 -2.7806
O 0.2615 -4.3809 2.1262
H 0.6239 3.6790 -3.3359
C -0.2512 -2.3042 2.6830
H 2.7133 2.8076 -0.2049
C -2.1153 -0.0700 -1.8066
H -3.1509 0.2185 -1.9795
H -2.5078 0.1246 1.0611
H 0.5610 0.2561 -1.1923
H -1.6473 -0.7557 3.0602
H 0.5305 -0.1368 0.9667
H 2.4548 4.3197 -1.9866
C 0.2156 -4.2211 3.4629
C -1.4554 0.8382 -0.7290
H -1.8488 0.2278 -3.9831
C -0.6214 -0.8590 2.7018
C -1.5115 0.2275 0.6374
H -0.9614 2.2191 -2.9203
C 2.4670 3.2626 -2.2672
H 2.0307 3.5099 -4.3635
S 0.5494 -5.6480 4.4113
O -0.2826 -5.8465 6.8876
C -0.2887 -5.1500 5.9164
H 2.5024 1.3951 -1.2092
H -2.1219 -1.1068 -1.4718
C -0.0668 1.1499 -1.2939
H -0.7768 -4.1714 5.8279
C 2.1362 2.4097 -1.0412
H 0.5841 2.2142 0.4369
H 0.0186 -0.3607 3.4334
C -0.0362 -3.1298 1.6369
H -2.0126 1.7816 -0.6934
H -0.6230 -0.7816 -3.2284
S 1.0398 1.4214 -3.8902
H 0.1332 3.2559 -0.8909
C 0.6559 2.3249 -0.6462
C 1.5441 3.1099 -3.4748

**O=CSc1nc(C/C=C/[C@@H]2CC[C@@H]3SCCCC[C@H]23)co1, C16H21NO2S2**

Rotational constants (GHz): 0.362, 0.185, 0.137

42
O=CSc1nc(C/C=C/[C@@H]2CC[C@@H]3SCCCC[C@H]23)co1
H 2.1621 1.3041 2.3919
H 0.5868 1.8253 0.7268
H -4.0603 0.3135 -0.9477
C 3.8308 -1.4932 2.5553
H -1.5835 -2.5100 -1.2506
C -1.6792 1.7407 -1.2223
C -1.0132 3.1355 -1.2006
H -2.2963 -1.2084 -2.1729
C -1.8445 -1.4510 -1.2051
H -1.6308 3.8861 -1.6896
H -2.4890 1.7143 -1.9525
N 1.6547 -1.4364 2.0789
C 0.3499 2.9454 -1.8682
H -0.3571 -0.5328 0.0642
C 1.2524 1.4568 -0.0499
C 2.4162 0.9194 0.3133
H -0.6865 0.6078 -2.7285
H 0.2473 2.9887 -2.9544
H -0.8776 3.4608 -0.1674
S -2.4574 1.4568 0.3852
H -3.6664 -2.0397 -0.2406
H 3.0793 0.5123 -0.4445
C 2.8329 -0.6870 2.1344
C -3.5481 0.0712 -0.0131
H 0.1034 -2.6732 0.7668
H 1.0766 3.6993 -1.5688
H -4.2995 0.0703 0.7769
C 2.8452 0.7537 1.7432
C -0.5640 -0.6311 -1.0038
C 2.0152 -2.6216 2.4409
C -2.8812 -1.2923 -0.0965
S 1.0333 -4.0603 2.5407
O -1.0630 -4.3371 0.9837
C 0.7595 1.5251 -1.4622
C -0.1360 -3.6303 1.2496
H 1.5333 1.1232 -2.1200
H -2.4112 -1.5142 0.8646
H 0.2846 -1.1770 -1.4278
H 3.8491 1.1517 1.9010
H 4.8744 -1.3578 2.7651
C -0.5634 0.7468 -1.6481
O 3.3210 -2.7550 2.7527

**CC(C)(C)[C@@H]1c2cc(CN)cnc2C[C@@]1(S)OC(F)(F)F, C14H19F3N2OS**

Rotational constants (GHz): 0.487, 0.187, 0.160

40
CC(C)(C)[C@@H]1c2cc(CN)cnc2C[C@@]1(S)OC(F)(F)F
C -2.1350 -2.3346 -0.4388
N 1.0796 2.8735 0.0750
H -2.9884 -1.7679 -0.0716
C 2.2013 2.5497 0.7373
H 0.2644 -2.7300 -1.5697
C 3.8321 0.9744 1.8316
C 2.5648 1.2517 1.0700
C 0.3006 1.8584 -0.2573
H -1.6481 -1.2769 2.0098
H -2.1858 -2.3543 -1.5270
H -3.1382 2.0485 0.6492
C -3.3836 1.0630 -2.3806
O -2.5943 0.2200 -1.7030
C 0.3059 -2.6674 -0.4813
C -0.8061 -1.7509 0.0473
H -0.3113 -0.5229 -1.6129
C 0.5558 0.5103 0.0166
H 4.9305 0.2395 0.2746
H 0.1098 -1.3412 1.9966
H -0.7646 2.0158 -2.0934
H -0.8313 -2.8273 1.9035
F -2.7397 1.6788 -3.3809
H 1.3019 -2.3286 -0.2029
C -0.5589 -0.3437 -0.5580
H 2.0177 -0.8091 0.9299
H -1.5306 2.9077 -0.7704
F -3.9188 2.0277 -1.6254
N 4.6005 -0.0833 1.1751
C -0.9791 2.0062 -1.0223
H 2.8429 3.3772 1.0166
H 0.1717 -3.6730 -0.0819
C -0.7900 -1.7869 1.5782
C -1.7114 0.7025 -0.6686
F -4.3681 0.3613 -2.9175
H 5.4179 -0.3139 1.7236
H 3.5802 0.6196 2.8327
S -2.5739 0.8695 0.9263
H 4.3808 1.9142 1.9542
H -2.2246 -3.3587 -0.0734
C 1.7233 0.2010 0.6890